## Enthalpies of isomers (calculated, isolated molecules, 298.15 K, from a machine-learned potential, ±1 kJ/mol)

### C6H10O3S2

isomer	ΔH relative to the lowest isomer listed (kJ/mol)
C[S@@](=O)/C=C/C=C/S(C)(=O)=O	0
C[S@@](=O)/C=C\C=C\S(C)(=O)=O	14
C[S@@](=O)/C=C\C=C/S(C)(=O)=O	19
C[S@@](=O)/C=C/C=C\S(C)(=O)=O	14

### C6H3BrFN7O2S

isomer	ΔH relative to the lowest isomer listed (kJ/mol)
N#Cc1nnnn1[C@@H](C#N)/C(Br)=C(/F)S(N)(=O)=O	0
N#Cc1nnnn1[C@@H](C#N)/C(Br)=C(\F)S(N)(=O)=O	25